**Geometry (calculated, gas phase, Å, at the energy minimum)**

34
C12H15N5O2
H 0.7947 -2.8999 2.0104
N 2.5997 2.2457 2.9761
N 2.3438 -3.0262 -0.1239
H -0.0413 -1.6254 0.3273
H -4.5351 2.2308 -4.0165
C -2.2517 2.0580 -1.5048
C 1.6354 0.7810 1.7171
C -3.7371 1.8390 -3.4032
H -0.9327 1.1163 0.7490
H 0.2380 1.9519 -0.3109
H -3.7303 3.5031 -2.0539
N 0.3969 -1.1190 1.0846
O 2.5769 0.9735 3.6767
H 3.2328 -2.6987 1.6017
O -0.6544 0.2628 -1.1189
C -2.1245 0.1095 -2.9272
C -0.1512 0.9787 -0.0023
H 1.5966 -3.7001 0.0275
H 1.6971 -0.0454 -0.2312
C -1.6730 0.8341 -1.8238
C 1.9759 0.1290 2.8477
H -1.9155 2.6306 -0.6544
C -3.2841 2.5508 -2.3034
C 1.3335 -1.9667 1.7990
N 2.0528 2.0801 1.8592
H 2.0651 -2.4229 -0.8852
H -1.6559 -0.8375 -3.1537
C 0.9624 0.1296 0.5650
N 2.5484 -2.2234 1.0294
C -3.1501 0.6124 -3.7102
H 2.6225 -1.7773 3.5435
H 0.9243 -1.4160 3.8484
H -3.4922 0.0464 -4.5650
C 1.7324 -1.3051 3.1260
SMILES: NN[C@H]1Cc2onnc2[C@H](COc2ccccc2)N1

34
C12H15N5O2
N -3.1191 -0.1442 2.5232
C 2.3954 -1.6997 1.2948
C -0.9950 1.2286 -0.0583
C 3.6360 -2.0426 1.8058
C -3.0683 -0.7536 -1.0848
C 2.9243 0.6405 1.5785
H 3.9030 -3.0861 1.8949
C -1.9949 0.5259 0.8041
H 1.6854 -2.4536 0.9862
C 4.1709 0.2786 2.0898
N -0.9552 0.5766 -1.3702
H -0.8132 1.1940 -3.6208
C 4.5341 -1.0540 2.2053
H 5.5014 -1.3232 2.6033
C 2.0402 -0.3558 1.1789
C 0.3918 1.2355 0.5490
H -1.2901 2.2723 -0.2014
H 4.8557 1.0556 2.3987
C -2.2834 0.2723 -1.9179
H -2.8372 1.2159 -1.9179
N -1.5059 0.6782 -4.1560
H -2.1754 1.3367 -4.5295
O 0.8007 -0.1154 0.6598
H -4.1179 -0.7553 -1.3749
H 0.3640 1.7074 1.5341
H 1.0711 1.7863 -0.1058
H -1.7424 -1.0897 -3.3127
H 2.6629 1.6844 1.5021
N -2.1920 0.6176 2.1613
H -0.4362 -0.2910 -1.2613
O -3.6263 -0.8237 1.3439
C -2.8952 -0.3647 0.3346
N -2.2146 -0.1946 -3.2808
H -2.6748 -1.7594 -1.2559
SMILES: NN[C@H]1Cc2onnc2[C@@H](COc2ccccc2)N1

26
C6H13N3O4
H -1.0777 -2.0954 -1.8170
N 0.4268 -0.2959 -1.0869
C -0.5539 1.3362 1.3402
O 1.5934 3.0372 -1.3271
H -0.8655 -0.5908 2.2397
H -0.6002 1.1283 -1.9209
O 2.5552 0.5471 -0.6983
C -1.3377 0.0465 1.4821
O -1.4537 -0.6744 0.2650
N -0.5250 -2.3847 -1.0193
H 1.3376 0.2941 1.5271
H -1.9020 -2.9602 0.3218
C 1.1799 0.8139 -0.5304
C 0.8536 2.0881 -1.3408
H -0.5772 1.8455 2.3053
H 1.0383 -0.8097 -1.7104
H 2.9850 1.4036 -0.8169
H -2.3588 0.2494 1.7971
H -1.0534 1.9931 0.6253
N -1.2641 -3.3903 -0.3407
H -0.6076 -3.9661 0.1669
O -0.2932 2.0538 -2.0064
C 0.9029 1.1100 0.9460
C -0.2479 -1.2316 -0.2150
H 1.4900 2.0006 1.1688
H 0.3554 -1.5483 0.6448
SMILES: NN[C@H]1N[C@@](O)(C(=O)O)CCCO1

52
C17H28N6S
C -4.6480 2.9338 -1.4456
N -5.2302 3.0250 -0.2443
H 1.2717 -3.8145 1.8518
H 1.2925 -4.0045 -1.9819
C -2.5413 3.0963 -0.4410
H -0.7401 -0.8161 1.3030
H 2.1518 -2.3132 3.3726
N -4.4736 3.1489 0.8303
H 0.9784 0.7812 2.1293
C -0.4689 1.9249 0.3547
N -1.8448 -0.5831 -2.0777
H -0.8125 2.0146 1.3895
C 1.3537 -1.8925 -1.7617
H 1.3774 2.8690 0.8985
H 1.0139 -0.9786 3.2901
H 2.8629 -0.7903 -0.7113
N -3.1537 3.1880 0.7478
H -1.6993 -1.3496 -1.4231
N -1.1392 0.5621 -1.5984
C 1.5386 0.7429 1.1886
H 1.4841 1.9833 -0.6073
C 0.3890 -3.5782 -0.0933
C -1.0442 3.1190 -0.4112
H -0.7221 4.0343 0.0896
H 3.6595 0.5459 0.7350
C 1.7864 -0.7176 -0.8833
C 3.0079 0.7957 1.5714
C 1.0548 1.9530 0.3970
C 1.6092 -1.7930 1.3548
H 2.4472 -3.4912 -0.7779
H 1.9813 -1.8595 -2.6559
C 1.4420 -3.2971 -1.1640
C -1.0274 0.5817 -0.1453
H -0.2226 0.5267 -2.0234
C -3.2798 2.9586 -1.6052
C 1.1219 -0.5817 0.5003
H 0.3313 -1.7373 -2.1077
H 1.6524 0.1950 -1.4671
H -5.3276 2.8341 -2.2804
H 3.2699 1.7962 1.9136
H -2.8032 2.8593 -2.5685
H 2.5810 -2.0755 0.9449
H -0.1980 -2.8780 1.8636
H -0.5558 -3.1522 -0.4296
H 0.2360 -4.6558 -0.0135
H -2.8297 -0.3499 -2.0587
S 3.3290 -0.3302 2.9700
C 0.7259 -3.0428 1.3027
H -0.6657 3.1335 -1.4321
C 1.8877 -1.4199 2.8072
H -2.0580 0.5079 0.2122
N -0.3517 -0.6083 0.3912
SMILES: NN[C@H]1N[C@]23CCCCC[C@@H]2CSC[C@H]3C[C@H]1Cc1ccnnn1

29
C8H17N3S
H -0.1106 2.8747 0.8776
H 0.2122 -2.8645 0.6564
N -0.8265 2.5968 0.2104
S 0.3743 0.8470 2.5196
N -2.1186 2.9283 0.7267
H 2.7931 -0.5049 -0.8315
H -1.4746 0.8592 -0.6821
H 0.9582 1.7935 -0.8866
H -1.1613 -1.6088 2.1077
H 1.1471 -1.4115 0.9624
C -0.9881 -1.1536 1.1315
C -0.7012 1.1575 0.0374
C 0.2947 -1.5538 -1.0161
H -1.8825 0.6858 1.7440
H -2.0912 2.9960 1.7387
C 0.2400 -1.7862 0.4825
H -2.3529 3.8430 0.3687
H -1.8692 -1.3783 0.5199
H 2.6776 -0.3498 -2.5981
H -0.4070 0.7611 3.6027
C 1.5680 -2.1100 -1.6998
H -0.6478 -1.8769 -1.4618
H 2.1129 -2.8724 -1.1457
C 2.1624 -0.6839 -1.7004
H 0.2533 0.1354 -2.3859
H 1.3706 -2.4773 -2.7049
N 0.6485 0.9278 -0.4579
C 0.7481 -0.1337 -1.4439
C -0.9295 0.3594 1.3286
SMILES: NN[C@H]1N[C@H]2CC[C@H]2CC[C@H]1S

29
C8H17N3S
H -2.3297 0.1767 0.0571
N 0.1519 0.1892 1.0554
H -0.5699 0.4133 -2.4106
H -0.3804 -2.1270 -2.1572
N -1.0527 2.2468 1.2501
N 0.0365 2.8162 1.9795
C -0.5134 1.2670 0.3222
H -0.5265 -0.5263 1.2914
H 0.2367 1.7865 -0.2761
H -2.4965 2.9215 -0.3655
C 1.9228 -2.2959 -0.4759
H -1.6769 1.7495 1.8833
H 2.0937 0.3034 0.3544
H 0.4045 2.1382 2.6392
C -1.1627 -0.1840 -1.7124
C -0.3587 -1.4249 -1.3208
H -0.8341 -1.9428 -0.4811
H 1.5344 -3.2893 -0.6946
C 1.2785 -0.4200 0.3874
H 1.5275 -0.5653 -1.8431
H 2.5960 -1.7672 1.6260
S -2.5620 2.0737 -1.3982
C 1.0891 -1.1044 -1.0019
H -2.0564 -0.4938 -2.2581
H 0.9075 -2.2715 1.4749
C 1.7326 -1.7716 0.9658
H -0.3204 3.6140 2.4849
C -1.6320 0.7338 -0.5786
H 2.9608 -2.2460 -0.7975
SMILES: NN[C@H]1N[C@H]2CC[C@H]2CC[C@@H]1S